Electron affinities of radicals (computed, isolated molecules, 298.15 K, machine-learned potential, ±2 kJ/mol):

radical: anion | electron affinity (kJ/mol)
COC(=O)[CH]NC(=O)CC=O: COC(=O)[CH-]NC(=O)CC=O | 183.1
COC(=O)C[N]C(=O)CC=O: COC(=O)C[N-]C(=O)CC=O | 318.3
COC(=O)CNC(=O)[CH]C=O: COC(=O)CNC(=O)[CH-]C=O | 288.5
[CH2]S(=O)(=O)c1cc2ccccc2[nH]1: [CH2-]S(=O)(=O)c1cc2ccccc2[nH]1 | 249.5
CS(=O)(=O)C1=Cc2ccccc2[N]1: CS(=O)(=O)c1cc2ccccc2[n-]1 | 310.9